**Effects of one substituent (calculated, isolated molecules)**

Length of the C-C bond

substituent     molecule                       length of the C-C bond (Å)
H               CCc1cccc(NC(C)=O)c1            1.511
fluoro          CCc1cccc(NC(=O)CF)c1           1.517
hydroxymethyl   CCc1cccc(NC(=O)CCO)c1          1.518
ethyl           CCCC(=O)Nc1cccc(CC)c1          1.518
methyl          CCC(=O)Nc1cccc(CC)c1           1.519
bromo           CCc1cccc(NC(=O)CBr)c1          1.522
cyclopropyl     CCc1cccc(NC(=O)CC2CC2)c1       1.522
amino           CCc1cccc(NC(=O)CN)c1           1.525
carboxy         CCc1cccc(NC(=O)CC(=O)O)c1      1.525
methylsulfonyl  CCc1cccc(NC(=O)CS(C)(=O)=O)c1  1.527
vinyl           C=CCC(=O)Nc1cccc(CC)c1         1.527
phenyl          CCc1cccc(NC(=O)Cc2ccccc2)c1    1.531

Length of the C-O bond

substituent      molecule              length of the C-O bond (Å)
cyclobutyl       OCC(CO)CC1CCC1        1.413
chloromethyl     OCC(CO)CCCl           1.413
benzyl           OCC(CO)CCc1ccccc1     1.415
ethynyl          C#CCC(CO)CO           1.415
4-methoxyphenyl  COc1ccc(CC(CO)CO)cc1  1.416
methoxy          COCC(CO)CO            1.420
vinyl            C=CCC(CO)CO           1.428
H                CC(CO)CO              1.428
methylthio       CSCC(CO)CO            1.429
phenyl           OCC(CO)Cc1ccccc1      1.430

Length of the C=S bond

substituent       molecule               length of the C=S bond (Å)
ethynyl           C#CCC(=S)C#C           1.625
trifluoromethoxy  C#CC(=S)COC(F)(F)F     1.625
chloromethyl      C#CC(=S)CCCl           1.626
methoxycarbonyl   C#CC(=S)CC(=O)OC       1.626
4-chlorophenyl    C#CC(=S)Cc1ccc(Cl)cc1  1.628
H                 C#CC(C)=S              1.628
aminomethyl       C#CC(=S)CCN            1.631
methylthio        C#CC(=S)CSC            1.631